Reaction enthalpies from bond strengths, computed (gas phase, 298.15 K, bond dissociation enthalpies in kJ/mol, machine-learned potential, ±1.9 kJ/mol):

S=CS + F (hydrogen fluoride) -> FC=S + S (hydrogen sulfide): ΔH 40 kJ/mol
  broken: C-S in S=CS 316, F-H in F (hydrogen fluoride) 570
  formed: C-F in FC=S 466, S-H in S (hydrogen sulfide) 380

CC=CC(=O)CCC + F (hydrogen fluoride) -> CCF + CC=CC(C)=O: ΔH 42 kJ/mol
  broken: C-C in CC=CC(=O)CCC 348, F-H in F (hydrogen fluoride) 570
  formed: C-F in CCF 473, C-H in CC=CC(C)=O 403

N#CCC(O)Cl + Cl (hydrogen chloride) -> OC(Cl)Cl + CC#N (acetonitrile): ΔH 27 kJ/mol
  broken: C-C in N#CCC(O)Cl 330, Cl-H in Cl (hydrogen chloride) 431
  formed: C-Cl in OC(Cl)Cl 331, C-H in CC#N (acetonitrile) 403

CC(C)CO[N+](=O)[O-] + ClCl (chlorine) -> CC(CCl)CO[N+](=O)[O-] + Cl (hydrogen chloride): ΔH -119 kJ/mol
  broken: C-H in CC(C)CO[N+](=O)[O-] 427, Cl-Cl in ClCl (chlorine) 242
  formed: C-Cl in CC(CCl)CO[N+](=O)[O-] 357, H-Cl in Cl (hydrogen chloride) 431